## Conformers, calculated (gas phase, atoms numbered as in the SMILES, hydrogens last, ±0.004 eV)

### N#C[C@@H](C=O)/C=C/[N+](=O)[O-]

conformer	shape	relative energy (eV)
1	C2-C3-C4-O5 143°; C2-C3-C6-C7 4°; C6-C7-N8-O9 -2°	0.000
2	C2-C3-C4-O5 136°; C2-C3-C6-C7 119°; C6-C7-N8-O9 -178°	0.052
3	C2-C3-C4-O5 145°; C2-C3-C6-C7 -139°; C6-C7-N8-O9 0°	0.094

### C=C(C)CC(=O)/N=C\P(C)C

conformer	shape	relative energy (eV)
1	C1-C2-C4-C5 105°; C2-C4-C5-O6 97°; C4-C5-N7-C8 113°; N7-C8-P9-C10 -167°	0.000
2	C1-C2-C4-C5 112°; C2-C4-C5-O6 -4°; C4-C5-N7-C8 103°; N7-C8-P9-C10 84°	0.015
3	C1-C2-C4-C5 113°; C2-C4-C5-O6 -11°; C4-C5-N7-C8 -106°; N7-C8-P9-C10 -86°	0.016

### N#Cc1cc2cc(C(=O)CCl)ccc2o1

conformer	shape	relative energy (eV)
1	C6-C7-C8-O9 -175°; C7-C8-C10-Cl11 69°	0.000
2	C6-C7-C8-O9 3°; C7-C8-C10-Cl11 69°	0.007
3	C6-C7-C8-O9 180°; C7-C8-C10-Cl11 -180°	0.050
4	C6-C7-C8-O9 0°; C7-C8-C10-Cl11 -180°	0.052

### Cl[C@@H]1CC[C@@H]1Oc1ccccc1

conformer	shape	relative energy (eV)
1	C4-C5-O6-C7 -178°; C5-O6-C7-C8 -1°	0.000
2	C4-C5-O6-C7 80°; C5-O6-C7-C8 0°	0.036
3	C4-C5-O6-C7 76°; C5-O6-C7-C8 0°	0.045
4	C4-C5-O6-C7 -179°; C5-O6-C7-C8 126°	0.085
5	C4-C5-O6-C7 165°; C5-O6-C7-C8 132°	0.125